Calculated proton affinities (isolated molecules, 298.15 K, ±2 kJ/mol)

CC(C)(C)CC(=O)C=CCc1ccccc1:

ion formed                      atom  proton affinity (kJ/mol)
CC(C)(C)CC(=[OH+])C=CCc1ccccc1  O     891

FC(F)(F)c1c[nH]c(Br)n1:

ion formed                  atom  proton affinity (kJ/mol)
FC(F)(F)c1c[nH]c(Br)[nH+]1  N     880

CCCOC(C)=S:

ion formed      atom  proton affinity (kJ/mol)
CCCOC(C)=[SH+]  S     863
CCC[OH+]C(C)=S  O     754